Calculated proton affinities of Nc1cncnn1 (isolated molecules, 298.15 K, machine-learned potential, ±0.019 eV):

| ion formed | atom | proton affinity (eV) |
| --- | --- | --- |
| Nc1cnc[nH+]n1 | N | 9.417 |
| Nc1cncn[nH+]1 | N | 9.305 |
| Nc1c[nH+]cnn1 | N | 8.921 |
| [NH3+]c1cncnn1 | N | 8.313 |